Tautomers (calculated, isolated molecules, 298.15 K, ±3 kJ/mol):

tautomer A: tautomer B; ΔH (A to B) (kJ/mol); ΔG (A to B) (kJ/mol)
- CS(=O)(=O)c1nc2ccc(O)cc2[nH]1: CS(=O)(=O)c1nc2c([nH]1)C=CC(=O)C2; 51.7; 49.6
- CS(=O)(=O)c1nc2ccc(O)cc2[nH]1: CS(=O)(=O)c1nc2c([nH]1)=CCC(=O)C=2; 102.1; 98.3
- CS(=O)(=O)c1nc2ccc(O)cc2[nH]1: CS(=O)(=O)C1=NC2=CCC(O)=CC2=N1; 121.9; 120.7
- CS(=O)(=O)c1nc2ccc(O)cc2[nH]1: CS(=O)(=O)C1=NC2=CCC(=O)CC2=N1; 127.1; 124.0
- CSc1ccc2nc(-c3ccccc3)[nH]c2c1: CSc1ccc2[nH]c(-c3ccccc3)nc2c1; 1.0; 1.0
- CSc1ccc2nc(C#N)[nH]c2c1: CSc1ccc2[nH]c(C#N)nc2c1; -3.3; -2.0
- CSc1ccc2nc(C(=O)O)[nH]c2c1: CSc1ccc2c(c1)=NC(=C(O)O)N=2; 113.1; 113.9
- CSc1ccc2nc(C(=O)O)[nH]c2c1: CSc1ccc2c(c1)=NC(C(=O)O)N=2; 152.4; 150.4
- CSc1ccc2nc(C(=O)O)[nH]c2c1: CSc1ccc2[nH]c(C(=O)O)nc2c1; -3.1; -1.8
- CSc1ccc2nc(C(C)(C)C)[nH]c2c1: CSc1ccc2[nH]c(C(C)(C)C)nc2c1; 1.6; 0.6
- CSc1ccc2nc(C(C)=O)[nH]c2c1: C=C(O)C1N=c2ccc(SC)cc2=N1; 191.6; 195.3
- CSc1ccc2nc(C(C)=O)[nH]c2c1: CSc1ccc2c(c1)=NC(C(C)=O)N=2; 150.7; 150.4
- CSc1ccc2nc(C(C)=O)[nH]c2c1: C=C(O)c1nc2cc(SC)ccc2[nH]1; 42.5; 46.8
- CSc1ccc2nc(C(C)=O)[nH]c2c1: CSc1ccc2c(c1)=NC(=C(C)O)N=2; 93.1; 95.5